Reaction energies (calculated, gas phase, 298.15 K, ±2 kJ/mol)

reaction	heat of reaction (kJ/mol)	Gibbs energy of reaction (kJ/mol)
Fc1cc(Br)n[nH]1 + nitric acid (O[N+](=O)[O-]) = O=[N+]([O-])c1c(Br)n[nH]c1F + water (O)	-85	-79
Fc1cc(Br)n[nH]1 + chlorine (ClCl) = Fc1[nH]nc(Br)c1Cl + hydrogen chloride (Cl)	-97	-96
Fc1cc(Br)n[nH]1 + hydrogen chloride (Cl) = Fc1cc(Cl)n[nH]1 + hydrogen bromide (Br)	3	3
Fc1cc(Cl)[nH]n1 + nitric acid (O[N+](=O)[O-]) = O=[N+]([O-])c1c(F)n[nH]c1Cl + water (O)	-86	-80
Fc1cc(Cl)[nH]n1 + chlorine (ClCl) = Fc1n[nH]c(Cl)c1Cl + hydrogen chloride (Cl)	-98	-96
N#Cc1cc(F)[nH]n1 + nitric acid (O[N+](=O)[O-]) = N#Cc1n[nH]c(F)c1[N+](=O)[O-] + water (O)	-79	-74
N#Cc1cc(F)[nH]n1 + water (O) = NC(=O)c1cc(F)[nH]n1	-97	-51
N#Cc1cc(F)[nH]n1 + chlorine (ClCl) = N#Cc1n[nH]c(F)c1Cl + hydrogen chloride (Cl)	-94	-92